Vibrations of ClCc1cc[nH]n1, C4H5ClN2 (calculated, gas phase, harmonic)

Vibrational wavenumbers, cm⁻¹: 42, 135, 314, 357, 521, 639, 676, 734, 761, 778, 873, 923, 947, 996, 1070, 1108, 1166, 1222, 1290, 1320, 1418, 1478, 1493, 1511, 1577, 3103, 3171, 3265, 3283, 3691
Zero-point energy: 57.0 kcal/mol
Entropy at 298.15 K (vibrations below 60 cm^-1 counted as 60): 338.2 J/(mol K)
Rotational constants (GHz): 6.375, 1.265, 1.148